## Calculated reaction thermochemistry (isolated molecules, 298.15 K, machine-learned potential, ±0.6 kcal/mol)

reaction	type	heat of reaction (kcal/mol)	ΔG (kcal/mol)
CC(O)C=NC(C)(C)C → C=CC=NC(C)(C)C + water, O	reverse of the addition of water to the C=C bond	12.6	0.9
CCC=NC(C)(C)C → C=CC=NC(C)(C)C + hydrogen, [H][H]	reverse of the hydrogenation of the C=C bond	27.5	18.9
CC(Cl)C=NC(C)(C)C → C=CC=NC(C)(C)C + hydrogen chloride, Cl	reverse of the addition of hydrogen chloride to the C=C bond	13.6	3.0
CC(C)(C)N=CCCCl → C=CC=NC(C)(C)C + hydrogen chloride, Cl	reverse of the addition of hydrogen chloride to the C=C bond	12.2	1.7